**Calculated geometry and vibrations of CN[C@@]12CCCC[C@@H]1CC[C@@H](C(=O)O)C2, C12H21NO2 (isolated molecules, Å, at the energy minimum)**

36
CN[C@@]12CCCC[C@@H]1CC[C@@H](C(=O)O)C2
C -2.0483 0.5329 -0.6802
C 2.5124 -1.3278 -0.9132
C 1.0422 -1.4845 -1.2364
H 0.8747 2.0229 2.2456
C 0.2079 -1.4866 0.0469
C -2.8817 0.5293 0.5952
H 1.1381 -0.4375 -3.1239
H -0.7671 -1.9192 -0.1760
H -0.5793 1.8721 0.0383
H -0.4292 -0.8965 2.5779
H -2.8677 1.5314 1.0352
H -2.4176 -1.4785 1.2065
H 1.2363 1.3418 -1.4517
N 1.3961 0.3752 0.9530
H 0.9897 -2.4908 -1.6642
H 1.8248 -0.2821 1.5924
H 2.5783 1.8315 1.8271
H 1.4528 2.4475 0.6304
C 0.2656 0.8971 -1.6713
C 0.4816 -0.4950 -2.2576
H -0.8063 0.8110 2.4060
C -0.8521 -0.1543 1.8947
H -0.4720 -0.8946 -2.6102
H -0.2232 1.5318 -2.4142
H -2.8904 -0.4360 2.5297
H -3.9231 0.2958 0.3692
H 0.6832 -2.1330 0.7879
H -2.4414 1.2653 -1.3890
C 1.5641 1.7322 1.4450
C -0.5819 0.8678 -0.3986
H -2.1337 -0.4427 -1.1652
H 4.0921 -0.5253 -1.4673
O 3.1701 -0.5024 -1.7522
O 3.0864 -1.9499 -0.0538
C -2.3171 -0.4648 1.6016
C 0.0356 -0.0842 0.6427

Frequencies (harmonic, cm-1): 73, 94, 110, 124, 156, 175, 198, 226, 281, 309, 324, 348, 362, 369, 423, 430, 445, 481, 510, 551, 565, 574, 602, 658, 692, 740, 747, 812, 819, 858, 870, 872, 908, 922, 947, 968, 998, 1014, 1030, 1050, 1073, 1088, 1107, 1126, 1129, 1140, 1149, 1171, 1173, 1188, 1201, 1212, 1242, 1267, 1282, 1300, 1321, 1325, 1339, 1342, 1360, 1373, 1377, 1382, 1387, 1389, 1400, 1409, 1414, 1463, 1479, 1484, 1488, 1496, 1496, 1500, 1505, 1510, 1516, 1535, 1796, 2989, 3013, 3016, 3019, 3023, 3029, 3032, 3037, 3044, 3051, 3062, 3069, 3073, 3075, 3082, 3094, 3103, 3106, 3117, 3518, 3772
Zero-point energy: 854.7 kJ/mol
Entropy at 298.15 K (vibrations below 60 cm^-1 counted as 60): 477.5 J/(mol K)
Rotational constants (GHz): 1.015, 0.479, 0.439